# Enthalpies of isomers of C14H22N6S2 (calculated, gas phase, 298.15 K, from a machine-learned potential, ±1.3 kJ/mol)

| isomer | ΔH relative to the lowest isomer listed (kJ/mol) |
| --- | --- |
| CC(C)(C)/C=C(/CSc1c[nH]c(CN)c1)c1nsc(NN)n1 | 0.0 |
| CC(C)(C)/C=C(\CSc1c[nH]c(CN)c1)c1nsc(NN)n1 | 0.0 |